## Geometry, calculated (gas phase, Å, at the energy minimum)

31
C10H20O
H 0.82 0.07 -0.67
C 2.09 -1.48 1.25
H -0.55 -2.60 -0.12
H -0.44 -2.24 2.08
O -0.17 2.62 -0.86
H -0.54 -1.81 -1.68
C 0.82 -0.63 1.33
H 0.38 1.44 1.90
H -2.02 2.60 -3.39
H 1.92 1.23 1.08
H 1.73 0.72 2.76
C -0.97 2.55 -3.10
H 0.97 -2.35 -0.98
C 0.15 -0.54 -0.06
H 2.75 -1.12 0.46
H -1.00 -0.63 2.53
C -1.21 0.16 -0.02
H 2.64 -1.42 2.20
C -0.11 -1.25 2.37
C -0.84 2.04 -1.68
H 0.40 -1.33 3.33
C 1.23 0.77 1.79
H 1.87 -2.53 1.07
H -2.66 1.04 -1.37
H -0.48 1.85 -3.78
H -0.51 3.53 -3.18
H -1.98 -0.57 0.28
C -1.60 0.77 -1.36
C 0.01 -1.90 -0.75
H -1.22 0.95 0.72
H -1.48 0.07 -2.18
SMILES: CC(=O)CC[C@H](C)C(C)(C)C

45
C16H23N5O
C -1.53 1.48 4.40
C 0.57 0.18 -0.13
H 1.49 -2.39 -0.08
C 2.50 -3.59 -1.50
C -0.75 -0.51 -0.31
N -3.44 0.24 3.72
H -1.49 2.33 -1.00
C 0.77 0.95 -2.54
C 1.45 0.18 -1.41
H 1.59 -3.97 -1.98
C 2.79 0.85 -1.09
H 3.44 0.82 -1.96
H 2.80 -4.31 -0.72
H 1.38 0.90 -3.44
H 2.66 1.89 -0.80
H -4.08 0.65 1.81
H 3.14 -1.88 -0.42
H 2.38 -1.21 -2.74
C -1.83 0.36 -0.28
N -1.43 2.14 3.24
H -3.13 -2.34 -0.73
C -2.35 1.84 2.31
C 1.68 -1.25 -1.90
H 0.15 1.64 1.42
H -1.82 3.52 1.14
C -2.26 2.54 0.99
H 0.64 2.01 -2.29
C 2.22 -2.24 -0.88
H -0.79 1.72 5.16
H 3.30 0.34 -0.27
N -1.19 -1.75 -0.51
H -2.57 0.02 5.59
O 3.54 -3.44 -2.45
H 3.71 -4.29 -2.86
H -0.21 0.53 -2.77
H -3.26 2.67 0.59
N -2.50 -1.57 -0.60
N -2.95 -0.32 -0.47
C -1.42 1.78 -0.06
H 0.74 -1.65 -2.29
C -2.51 0.54 4.64
C 0.08 1.59 0.34
C -3.34 0.89 2.57
H 1.15 -0.28 0.66
H 0.69 2.39 -0.06
SMILES: CC(C)(CCCO)[C@H]1C[C@H](Cc2cnccn2)c2n[nH]nc21